# Bond strengths, computed (gas phase, 298.15 K, some bonds left out, ±0.4 kcal/mol)

## OC(Cl)Br

| bond | radicals formed | bond dissociation enthalpy (kcal/mol) |
| --- | --- | --- |
| C-H | O[C](Cl)Br + [H] | 96.4 |
| C-O | [OH] + Cl[CH]Br | 95.3 |
| C-Cl | O[CH]Br + [Cl] | 79.2 |
| C-Br | O[CH]Cl + [Br] | 64.2 |

## C=Cc1csc(C)n1

| bond | radicals formed | bond dissociation enthalpy (kcal/mol) |
| --- | --- | --- |
| C-C | [CH]=C + Cc1n[c]cs1 | 119.8 |
| C-H | C=Cc1[c]sc(C)n1 + [H] | 118.4 |
| C-H | [CH]=Cc1csc(C)n1 + [H] | 112.5 |
| C-H | C=[C]c1csc(C)n1 + [H] | 106.4 |
| C-C | C=Cc1cs[c]n1 + [CH3] | 104.2 |
| C-H | [CH2]c1nc(C=C)cs1 + [H] | 89.1 |

## FCOc1nnno1

| bond | radicals formed | bond dissociation enthalpy (kcal/mol) |
| --- | --- | --- |
| C-F | [F] + [CH2]Oc1nnno1 | 115.3 |
| C-H | F[CH]Oc1nnno1 + [H] | 102.8 |
| C-O | [CH2]F + [O]c1nnno1 | 79.3 |

## CC(=N)OCC(F)F

| bond | radicals formed | bond dissociation enthalpy (kcal/mol) |
| --- | --- | --- |
| C-F | CC(=N)OC[CH]F + [F] | 119.9 |
| C-H | CC(=N)OC[C](F)F + [H] | 102.3 |
| N-H | CC(=[N])OCC(F)F + [H] | 99.4 |
| C-H | CC(=N)O[CH]C(F)F + [H] | 99.3 |
| C-O | C[C]=N + [O]CC(F)F | 98.9 |
| C-C | [CH3] + N=[C]OCC(F)F | 96.8 |
| C-H | [CH2]C(=N)OCC(F)F + [H] | 96.4 |
| C-C | [CH2]OC(C)=N + F[CH]F | 93.2 |
| C-O | CC(=N)[O] + [CH2]C(F)F | 80.2 |

## ClCSSCC1CO1

| bond | radicals formed | bond dissociation enthalpy (kcal/mol) |
| --- | --- | --- |
| C-H | ClCSSCC1[CH]O1 + [H] | 104.4 |
| C-H | ClCSSC[C]1CO1 + [H] | 104.2 |
| C-H | ClCSS[CH]C1CO1 + [H] | 94.3 |
| C-H | Cl[CH]SSCC1CO1 + [H] | 93.8 |
| C-C | [CH2]SSCCl + [CH]1CO1 | 91.6 |
| C-Cl | [Cl] + [CH2]SSCC1CO1 | 77.4 |
| S-S | [S]CCl + [S]CC1CO1 | 67.3 |
| C-S | [S]SCCl + [CH2]C1CO1 | 59.3 |
| C-S | [CH2]Cl + [S]SCC1CO1 | 57.1 |

## NC(=O)CC(=O)Br

| bond | radicals formed | bond dissociation enthalpy (kcal/mol) |
| --- | --- | --- |
| N-H | [NH]C(=O)CC(=O)Br + [H] | 114.2 |
| C-N | [NH2] + O=[C]CC(=O)Br | 101.4 |
| C-H | NC(=O)[CH]C(=O)Br + [H] | 92.3 |
| C-C | N[C]=O + [CH2]C(=O)Br | 81.4 |
| C-Br | NC(=O)C[C]=O + [Br] | 68.6 |

## C#CCC1CN1

| bond | radicals formed | bond dissociation enthalpy (kcal/mol) |
| --- | --- | --- |
| C-H | [C]#CCC1CN1 + [H] | 133.3 |
| C-C | [C]#C + [CH2]C1CN1 | 122.1 |
| C-H | C#CCC1[CH]N1 + [H] | 104.9 |
| C-H | C#CC[C]1CN1 + [H] | 103.4 |
| N-H | C#CCC1C[N]1 + [H] | 95.3 |
| C-H | C#C[CH]C1CN1 + [H] | 86.6 |
| C-C | C#C[CH2] + [CH]1CN1 | 85.4 |

## NC1CCCC1

| bond | radicals formed | bond dissociation enthalpy (kcal/mol) |
| --- | --- | --- |
| N-H | [NH]C1CCCC1 + [H] | 100.8 |
| C-H | NC1[CH]CCC1 + [H] | 97.3 |
| C-H | NC1C[CH]CC1 + [H] | 96.6 |
| C-H | N[C]1CCCC1 + [H] | 90.3 |
| C-N | [NH2] + [CH]1CCCC1 | 83.7 |